## Calculated isomers of C9H16FNO2 (isolated molecules, 298.15 K, machine-learned potential, ±1 kJ/mol)

| isomer | relative enthalpy (kJ/mol) |
| --- | --- |
| CO[C@@]1(NC(C)=O)CCC[C@H](F)C1 | 0.0 |
| CO[C@@]1(NC(C)=O)CCC[C@@H](F)C1 | 2.8 |